Geometry of O=C(/C=C/[C@H](O)CCO)[C@H]1CO1, C8H12O4 (computed, isolated molecules, Å, at the energy minimum)

Rotational constants (GHz): 2.047, 0.367, 0.332

24
C8H12O4
H 0.533 -1.963 1.253
H 2.430 -1.669 -0.277
H -0.041 -1.631 -1.137
H 2.791 -2.064 2.208
H 4.142 -1.316 1.359
C -3.421 1.906 -1.157
O 0.477 0.031 1.791
H 2.448 0.065 0.051
H -0.940 1.076 -0.028
O -1.584 -0.624 -2.796
H -0.435 -0.052 2.080
C 0.739 -0.976 0.819
C 2.224 -0.912 0.483
H -3.417 1.403 -0.198
H -2.784 1.594 -3.249
O 3.160 -0.057 2.579
C -2.510 1.445 -2.212
C -0.872 0.225 -0.691
H -4.347 2.385 -1.446
O -2.238 2.631 -1.464
C -0.095 -0.825 -0.412
C 3.118 -1.154 1.690
C -1.630 0.261 -1.965
H 2.250 0.221 2.719